## Computed reaction energies (isolated molecules, 298.15 K, ±0.8 kcal/mol)

reaction	type	heat of reaction (kcal/mol)
CC(=O)NC1CC(OC(C)=O)CO1 + water, O = acetic acid, CC(=O)O + CC(=O)OC1COC(N)C1	hydrolysis of the C(=O)-N bond	1.9
CC(=O)NC1CC(OC(C)=O)CO1 + methane, C = ethane, CC + CC(=O)OC1COC(NC=O)C1	exchange of groups with methane	9.5
CC(=O)NC1CC(OC(C)=O)CO1 + chlorine, ClCl = CC(=O)NC1OCC(OC(C)=O)C1Cl + hydrogen chloride, Cl	chlorination of a saturated carbon	-28.7
CC(=O)NC1CC(OC(C)=O)CO1 + chlorine, ClCl = CC(=O)NC1CC(Cl)(OC(C)=O)CO1 + hydrogen chloride, Cl	chlorination of a saturated carbon	-28.2
CC(=O)NC1CC(OC(C)=O)CO1 + water, O = CC(=O)NC1CC(O)CO1 + acetic acid, CC(=O)O	hydrolysis of the C(=O)-O bond	1.2
CC(=O)NC1CC([N+](=O)[O-])CO1 + methane, C = ethane, CC + O=CNC1CC([N+](=O)[O-])CO1	exchange of groups with methane	10.3
CC(=O)NC1CC([N+](=O)[O-])CO1 + 3 hydrogen, [H][H] = CC(=O)NC1CC(N)CO1 + 2 water, O	reduction of the nitro group with hydrogen	-104.8
CC(=O)NC1CC([N+](=O)[O-])CO1 + chlorine, ClCl = CC(=O)NC1CC(Cl)([N+](=O)[O-])CO1 + hydrogen chloride, Cl	chlorination of a saturated carbon	-24.5
CC(=O)NC1CC([N+](=O)[O-])CO1 + chlorine, ClCl = CC(=O)NC1OCC([N+](=O)[O-])C1Cl + hydrogen chloride, Cl	chlorination of a saturated carbon	-26.1
CC(=O)NC1CC([N+](=O)[O-])CO1 + water, O = acetic acid, CC(=O)O + NC1CC([N+](=O)[O-])CO1	hydrolysis of the C(=O)-N bond	2.9